## Computed bond lengths and angles (gas phase, atoms numbered as in the SMILES, hydrogens last)

### C=C[C@H](C)N/C=C\OC(F)(F)F

bond	length (Å)
C1=C2	1.331
C2-C3	1.508
C3-C4	1.523
C3-N5	1.451
N5-C6	1.377
C6=C7	1.334
C7-O8	1.404
O8-C9	1.343
C9-F10	1.333
C9-F11	1.321
C9-F12	1.336

angle	value (degrees)
C1-C2-C3	125.4
C2-C3-C4	110.4
C2-C3-N5	114.4
C4-C3-N5	109.1
C3-N5-C6	119.2
N5-C6-C7	125.5
C6-C7-O8	118.0
C7-O8-C9	115.3
O8-C9-F10	112.6
O8-C9-F11	108.0
O8-C9-F12	112.3
F10-C9-F11	108.5
F10-C9-F12	106.9
F11-C9-F12	108.4

### CCc1ccnc2c1CCNC2

bond	length (Å)
C1-C2	1.529
C2-C3	1.504
C3:C4	1.391
C4:C5	1.387
C5:N6	1.332
N6:C7	1.337
C7:C8	1.398
C8-C9	1.510
C9-C10	1.519
C10-N11	1.455
N11-C12	1.455
C8:C3	1.400
C12-C7	1.506

angle	value (degrees)
C1-C2-C3	111.6
C2-C3-C4	120.0
C2-C3-C8	122.0
C4-C3-C8	118.0
C3-C4-C5	119.5
C4-C5-N6	123.3
C5-N6-C7	117.4
N6-C7-C8	123.8
N6-C7-C12	115.0
C8-C7-C12	121.1
C7-C8-C9	120.2
C7-C8-C3	118.0
C9-C8-C3	121.8
C8-C9-C10	111.4

### N#CCc1cc(CCl)n[nH]1

bond	length (Å)
N1#C2	1.156
C2-C3	1.462
C3-C4	1.500
C4:C5	1.375
C5:C6	1.411
C6-C7	1.483
C7-Cl8	1.793
C6:N9	1.329
N9:N10	1.342
N10:C4	1.352

angle	value (degrees)
N1-C2-C3	176.4
C2-C3-C4	111.2
C3-C4-C5	130.9
C3-C4-N10	122.8
C5-C4-N10	106.4
C4-C5-C6	104.5
C5-C6-C7	128.9
C5-C6-N9	111.6
C7-C6-N9	119.5
C6-C7-Cl8	111.3
C6-N9-N10	104.4
N9-N10-C4	113.1

### c1cc(SCc2ccnc3[nH]ccc23)c2nncnc2c1

bond	length (Å)
C1:C2	1.419
C2:C3	1.372
C3-S4	1.762
S4-C5	1.826
C5-C6	1.497
C6:C7	1.391
C7:C8	1.398
C8:N9	1.335
N9:C10	1.327
C10:N11	1.368
N11:C12	1.377
C12:C13	1.367
C13:C14	1.435
C3:C15	1.429
C15:N16	1.357
N16:N17	1.302
N17:C18	1.359
C18:N19	1.311
N19:C20	1.352
C20:C21	1.415
C21:C1	1.367
C14:C6	1.398
C20:C15	1.414
C14:C10	1.417

angle	value (degrees)
C2-C1-C21	121.1
C1-C2-C3	121.4
C2-C3-S4	119.7
C2-C3-C15	118.2
S4-C3-C15	122.1
C3-S4-C5	100.2
S4-C5-C6	111.9
C5-C6-C7	121.8
C5-C6-C14	121.7
C7-C6-C14	116.4
C6-C7-C8	120.8
C7-C8-N9	124.4
C8-N9-C10	113.8
N9-C10-N11	124.9